# Heats of reaction, calculated (gas phase, 298.15 K, ±3 kJ/mol)

| reaction | type | ΔH (kJ/mol) |
| --- | --- | --- |
| C=Cc1c(OC)cccc1C(C)=O + O[N+](=O)[O-] (nitric acid) = C=Cc1c(OC)ccc([N+](=O)[O-])c1C(C)=O + O (water) | nitration of the aromatic ring with nitric acid | -119.7 |
| C=Cc1c(OC)cccc1C(C)=O + CO (methanol) = C=Cc1c(OC)cccc1C(C)(O)OC | addition of methanol to the carbonyl group | -20.4 |
| C=Cc1c(OC)cccc1C(C)=O + O (water) = COc1cccc(C(C)=O)c1C(C)O | addition of water to the C=C bond | -46.1 |
| C=Cc1c(OC)cccc1C(C)=O + Cl (hydrogen chloride) = COc1cccc(C(C)=O)c1C(C)Cl | addition of hydrogen chloride to the C=C bond | -58.6 |